Relaxed molecules: calculated positions (Å); atoms in the order of the SMILES, hydrogens last

atom x y z
C1 4.084 3.633 0.166
O2 3.482 2.491 0.727
C3 3.138 1.549 -0.260
C4 2.409 0.404 0.402
S5 0.798 0.875 1.060
C6 -0.152 0.763 -0.422
O7 0.313 0.437 -1.490
C8 -1.609 1.126 -0.233
C9 -2.526 0.113 -0.926
C10 -2.423 -1.254 -0.307
C11 -3.149 -1.565 0.844
C12 -3.027 -2.810 1.449
C13 -2.171 -3.765 0.909
C14 -1.441 -3.466 -0.235
C15 -1.566 -2.217 -0.837
H16 4.315 4.313 0.981
H17 3.406 4.129 -0.536
H18 5.007 3.376 -0.361
H19 4.043 1.166 -0.749
H20 2.506 2.004 -1.028
H21 2.242 -0.401 -0.311
H22 2.985 0.030 1.247
H23 -1.746 2.118 -0.669
H24 -1.839 1.194 0.831
H25 -2.257 0.066 -1.981
H26 -3.552 0.475 -0.860
H27 -3.822 -0.827 1.263
H28 -3.602 -3.036 2.336
H29 -2.078 -4.736 1.376
H30 -0.777 -4.203 -0.662
H31 -0.991 -1.982 -1.724

SMILES: COCCSC(=O)CCc1ccccc1

atom x y z
C1 -4.671 -0.011 -2.081
O2 -4.029 -0.787 -1.089
C3 -2.722 -0.510 -0.843
C4 -2.109 -1.303 0.131
C5 -0.781 -1.097 0.453
C6 -0.034 -0.108 -0.193
C7 1.400 0.142 0.178
C8 1.562 0.710 1.579
S9 0.727 2.312 1.672
C10 1.401 2.756 3.276
O11 1.391 3.181 0.670
O12 2.157 -1.086 0.195
C13 2.528 -1.548 -1.021
C14 3.239 -2.862 -0.893
O15 2.302 -0.970 -2.049
C16 -0.651 0.669 -1.161
C17 -1.992 0.480 -1.491
H18 -4.184 -0.128 -3.050
H19 -5.689 -0.382 -2.139
H20 -4.684 1.046 -1.808
H21 -2.694 -2.071 0.618
H22 -0.312 -1.722 1.203
H23 1.849 0.823 -0.543
H24 2.618 0.869 1.802
H25 1.112 0.051 2.323
H26 2.487 2.781 3.204
H27 1.071 2.033 4.020
H28 1.018 3.743 3.521
H29 2.537 -3.616 -0.541
H30 4.039 -2.785 -0.161
H31 3.635 -3.152 -1.860
H32 -0.081 1.435 -1.671
H33 -2.443 1.103 -2.249

SMILES: COc1ccc([C@@H](C[S@@](C)=O)OC(C)=O)cc1

atom x y z
C1 -1.579 -1.979 0.378
C2 -0.721 -0.948 0.332
C3 0.502 -0.952 1.205
C4 -1.015 0.147 -0.596
C5 -0.367 1.296 -0.855
C6 0.891 1.830 -0.257
S7 2.289 1.724 -1.426
H8 -2.466 -1.996 -0.241
H9 -1.411 -2.822 1.033
H10 0.579 -1.901 1.731
H11 0.459 -0.158 1.951
H12 1.413 -0.812 0.623
H13 -1.913 -0.021 -1.182
H14 -0.784 1.921 -1.635
H15 0.789 2.899 -0.072
H16 1.165 1.356 0.676
H17 2.171 0.414 -1.667

SMILES: C=C(C)/C=C\CS

atom x y z
C1 -2.028 1.351 3.673
C2 -0.871 1.414 2.720
O3 0.184 0.854 2.870
O4 -1.170 2.174 1.650
C5 -0.157 2.226 0.623
C6 -0.255 1.046 -0.299
C7 -1.209 1.033 -1.315
C8 -1.320 -0.068 -2.155
C9 -0.478 -1.160 -1.986
C10 0.480 -1.159 -0.974
C11 1.421 -2.328 -0.800
C12 2.617 -2.175 -1.705
O13 3.694 -1.752 -1.379
O14 2.332 -2.550 -2.971
C15 0.585 -0.052 -0.136
H16 -2.757 0.641 3.282
H17 -1.678 1.008 4.640
H18 -2.513 2.319 3.755
H19 -0.363 3.153 0.093
H20 0.822 2.277 1.093
H21 -1.864 1.886 -1.445
H22 -2.060 -0.075 -2.943
H23 -0.558 -2.014 -2.644
H24 0.914 -3.260 -1.043
H25 1.787 -2.369 0.222
H26 3.127 -2.376 -3.490
H27 1.316 -0.044 0.662

SMILES: CC(=O)OCc1cccc(CC(=O)O)c1